Tautomeric equilibria (calculated, gas phase, 298.15 K, machine-learned potential, ±0.016 eV):

tautomer A: tautomer B | ΔH (A to B) (eV) | ΔG (A to B) (eV)
C=CCC(O)=CCN: CC=CC(=O)CCN | -0.496 | -0.514
CC=CC(O)=CCN: CC=CC(=O)CCN | -0.256 | -0.280
C=CC=C(O)CCN: CC=CC(=O)CCN | -0.313 | -0.349
C=CCC(=O)CCN: CC=CC(=O)CCN | -0.193 | -0.186